Enthalpies of isomers of C14H29BN2O6S (calculated, isolated molecules, 298.15 K, from a machine-learned potential, ±0.3 kcal/mol)

{"isomer": "NS(=O)(=O)C1(C[C@@H](NO)[C@@H]2CCC[C@H](O)[C@@H]2B(O)O)CCCCC1", "relative_enthalpy_kcal_per_mol": 0.0}
{"isomer": "NS(=O)(=O)C1(C[C@@H](NO)[C@@H]2CCC[C@H](O)[C@H]2B(O)O)CCCCC1", "relative_enthalpy_kcal_per_mol": 8.8}
{"isomer": "NS(=O)(=O)C1(C[C@@H](NO)[C@@H]2CCC[C@@H](O)[C@@H]2B(O)O)CCCCC1", "relative_enthalpy_kcal_per_mol": 14.0}